## Computed reaction enthalpies from bond strengths (gas phase, 298.15 K, bond dissociation enthalpies in kcal/mol, ±0.5 kcal/mol)

CC(=O)OOC(=O)Cc1ccc(N)cc1 + O -> Nc1ccc(CC(=O)O)cc1 + CC(=O)OO: ΔH -1.3 kcal/mol
  broken: C-O in CC(=O)OOC(=O)Cc1ccc(N)cc1 85.3, O-H in O 118.6
  formed: C-O in Nc1ccc(CC(=O)O)cc1 108.7, O-H in CC(=O)OO 96.5

CS(=O)(=O)C=CC=O + BrBr -> CS(=O)(=O)C=CBr + O=CBr: ΔH -7.0 kcal/mol
  broken: C-C in CS(=O)(=O)C=CC=O 93.8, Br-Br in BrBr 46.0
  formed: C-Br in CS(=O)(=O)C=CBr 79.1, C-Br in O=CBr 67.7

CC(=O)C1COC(C(C)C)C1 + [H][H] -> CC(C)C1CCCO1 + CC=O: ΔH -1.6 kcal/mol
  broken: C-C in CC(=O)C1COC(C(C)C)C1 81.1, H-H in [H][H] 104.1
  formed: C-H in CC(C)C1CCCO1 97.7, C-H in CC=O 89.1

Cc1cscc1CN + ClCl -> CCl + NCc1cscc1Cl: ΔH -18.4 kcal/mol
  broken: C-C in Cc1cscc1CN 106.2, Cl-Cl in ClCl 57.8
  formed: C-Cl in CCl 83.6, C-Cl in NCc1cscc1Cl 98.8